## Effects of one substituent, computed (gas phase)

### Length of the C-C bond

substituent	molecule	length of the C-C bond (Å)
carbamoyl	NC(=O)c1cccc(C(=O)OCO)c1	1.483
tert-butyl	CC(C)(C)c1cccc(C(=O)OCO)c1	1.483
benzyl	O=C(OCO)c1cccc(Cc2ccccc2)c1	1.483
vinyl	C=Cc1cccc(C(=O)OCO)c1	1.484
hydroxymethyl	O=C(OCO)c1cccc(CO)c1	1.483
methylsulfonyl	CS(=O)(=O)c1cccc(C(=O)OCO)c1	1.486
carboxy	O=C(O)c1cccc(C(=O)OCO)c1	1.484
acetyl	CC(=O)c1cccc(C(=O)OCO)c1	1.484

### Length of the C-N bond

substituent	molecule	length of the C-N bond (Å)
acetoxy	CC(=O)ON(CC#N)C(=O)O	1.381
tert-butyl	CC(C)(C)N(CC#N)C(=O)O	1.365
propynyl	CC#CN(CC#N)C(=O)O	1.378
cyclobutyl	N#CCN(C(=O)O)C1CCC1	1.366
H	N#CCNC(=O)O	1.361
trimethylsilyl	C[Si](C)(C)N(CC#N)C(=O)O	1.367
cyanomethyl	N#CCN(CC#N)C(=O)O	1.367

### Length of the C=O bond

substituent	molecule	length of the C=O bond (Å)
methylthio	CSc1cccc(C(=O)CC(F)(F)F)c1	1.211
hydroxymethyl	O=C(CC(F)(F)F)c1cccc(CO)c1	1.213
methoxy	COc1cccc(C(=O)CC(F)(F)F)c1	1.211
chloro	O=C(CC(F)(F)F)c1cccc(Cl)c1	1.209
fluoro	O=C(CC(F)(F)F)c1cccc(F)c1	1.209
mercapto	O=C(CC(F)(F)F)c1cccc(S)c1	1.210
isopropyl	CC(C)c1cccc(C(=O)CC(F)(F)F)c1	1.211
amino	Nc1cccc(C(=O)CC(F)(F)F)c1	1.211